**Calculated effects of one substituent (isolated molecules, 298.15 K, ±0.5 kcal/mol)**

Bond dissociation enthalpy:

substituent: molecule; product; bond dissociation enthalpy (kcal/mol)
cyano: CN(C)c1cscc1C#N; CN(C)c1[c]scc1C#N + [H]; 115.5
methylthio: CSc1cscc1N(C)C; CSc1cs[c]c1N(C)C + [H]; 117.0
dimethylamino: CN(C)c1cscc1N(C)C; CN(C)c1[c]scc1N(C)C + [H]; 117.3
isopropyl: CC(C)c1cscc1N(C)C; CC(C)c1cs[c]c1N(C)C + [H]; 117.5
hydroxymethyl: CN(C)c1cscc1CO; CN(C)c1[c]scc1CO + [H]; 117.6
phenyl: CN(C)c1cscc1-c1ccccc1; CN(C)c1[c]scc1-c1ccccc1 + [H]; 117.6
bromo: CN(C)c1cscc1Br; CN(C)c1[c]scc1Br + [H]; 117.6
formyl: CN(C)c1cscc1C=O; CN(C)c1[c]scc1C=O + [H]; 117.7
H: CN(C)c1ccsc1; CN(C)c1[c]scc1 + [H]; 117.9
carboxy: CN(C)c1cscc1C(=O)O; CN(C)c1[c]scc1C(=O)O + [H]; 117.9
acetamido: CC(=O)Nc1cscc1N(C)C; CC(=O)Nc1cs[c]c1N(C)C + [H]; 117.9
acetoxy: CC(=O)Oc1cscc1N(C)C; CC(=O)Oc1cs[c]c1N(C)C + [H]; 118.0

substituent: molecule; product; bond dissociation enthalpy (kcal/mol)
carboxy: O=C(O)c1ccc2cc(C3CC3)oc2c1; O=C(O)c1ccc2[c]c(C3CC3)oc2c1 + [H]; 119.6
dimethylamino: CN(C)c1ccc2cc(C3CC3)oc2c1; CN(C)c1ccc2[c]c(C3CC3)oc2c1 + [H]; 119.7
tert-butyl: CC(C)(C)c1ccc2cc(C3CC3)oc2c1; CC(C)(C)c1ccc2[c]c(C3CC3)oc2c1 + [H]; 119.8
methyl: Cc1ccc2cc(C3CC3)oc2c1; Cc1ccc2[c]c(C3CC3)oc2c1 + [H]; 119.8
cyclopropyl: c1cc2cc(C3CC3)oc2cc1C1CC1; [c]1c(C2CC2)oc2cc(C3CC3)ccc12 + [H]; 120.1
methylthio: CSc1ccc2cc(C3CC3)oc2c1; CSc1ccc2[c]c(C3CC3)oc2c1 + [H]; 120.1
isopropyl: CC(C)c1ccc2cc(C3CC3)oc2c1; CC(C)c1ccc2[c]c(C3CC3)oc2c1 + [H]; 120.2
aminomethyl: NCc1ccc2cc(C3CC3)oc2c1; NCc1ccc2[c]c(C3CC3)oc2c1 + [H]; 120.2
phenyl: c1ccc(-c2ccc3cc(C4CC4)oc3c2)cc1; [c]1c(C2CC2)oc2cc(-c3ccccc3)ccc12 + [H]; 120.2
nitro: O=[N+]([O-])c1ccc2cc(C3CC3)oc2c1; O=[N+]([O-])c1ccc2[c]c(C3CC3)oc2c1 + [H]; 120.4
carbamoyl: NC(=O)c1ccc2cc(C3CC3)oc2c1; NC(=O)c1ccc2[c]c(C3CC3)oc2c1 + [H]; 120.4
methylsulfonyl: CS(=O)(=O)c1ccc2cc(C3CC3)oc2c1; CS(=O)(=O)c1ccc2[c]c(C3CC3)oc2c1 + [H]; 120.7

Deprotonation enthalpy:

substituent: molecule; product; deprotonation enthalpy (kcal/mol)
cyano: N#CCC(=O)CCO; N#C[CH-]C(=O)CCO; 328.3
methylsulfinyl: CS(=O)CC(=O)CCO; CS(=O)[CH-]C(=O)CCO; 339.5
difluoromethyl: O=C(CCO)CC(F)F; O=C([CH-]C(F)F)CCO; 340.6
acetamido: CC(=O)NCC(=O)CCO; CC(=O)N[CH-]C(=O)CCO; 342.7
propynyl: CC#CCC(=O)CCO; CC#C[CH-]C(=O)CCO; 343.7
chloro: O=C(CCl)CCO; O=C([CH-]Cl)CCO; 347.6
trimethylsilyl: C[Si](C)(C)CC(=O)CCO; C[Si](C)(C)[CH-]C(=O)CCO; 348.4
acetoxy: CC(=O)OCC(=O)CCO; CC(=O)O[CH-]C(=O)CCO; 351.0
vinyl: C=CCC(=O)CCO; C=C[CH-]C(=O)CCO; 351.1
fluoro: O=C(CF)CCO; O=C([CH-]F)CCO; 353.3
amino: NCC(=O)CCO; N[CH-]C(=O)CCO; 353.6
isopropyl: CC(C)CC(=O)CCO; CC(C)[CH-]C(=O)CCO; 354.9